# Effects of one substituent (computed, isolated molecules, 298.15 K, ±0.5 kcal/mol)

## Bond dissociation enthalpy

| substituent | molecule | product | bond dissociation enthalpy (kcal/mol) |
| --- | --- | --- | --- |
| fluoro | Fc1cccc2cc(C3CC3)[nH]c12 | Fc1c[c]cc2cc(C3CC3)[nH]c12 + [H] | 113.2 |
| chloro | Clc1cccc2cc(C3CC3)[nH]c12 | Clc1c[c]cc2cc(C3CC3)[nH]c12 + [H] | 113.1 |
| vinyl | C=Cc1cccc2cc(C3CC3)[nH]c12 | C=Cc1c[c]cc2cc(C3CC3)[nH]c12 + [H] | 113.0 |
| acetyl | CC(=O)c1cccc2cc(C3CC3)[nH]c12 | CC(=O)c1c[c]cc2cc(C3CC3)[nH]c12 + [H] | 113.1 |
| methoxy | COc1cccc2cc(C3CC3)[nH]c12 | COc1c[c]cc2cc(C3CC3)[nH]c12 + [H] | 112.7 |

| substituent | molecule | product | bond dissociation enthalpy (kcal/mol) |
| --- | --- | --- | --- |
| vinyl | C=Cc1cc(C2CC2)[nH]n1 | C=CC1=N[N]C(C2CC2)=C1 + [H] | 97.5 |
| methoxy | COc1cc(C2CC2)[nH]n1 | COC1=N[N]C(C2CC2)=C1 + [H] | 94.1 |
| nitro | O=[N+]([O-])c1cc(C2CC2)[nH]n1 | O=[N+]([O-])C1=N[N]C(C2CC2)=C1 + [H] | 105.2 |
| aminomethyl | NCc1cc(C2CC2)[nH]n1 | NCC1=N[N]C(C2CC2)=C1 + [H] | 98.8 |
| carbamoyl | NC(=O)c1cc(C2CC2)[nH]n1 | NC(=O)C1=N[N]C(C2CC2)=C1 + [H] | 101.2 |

## Proton affinity

| substituent | molecule | product | proton affinity (kcal/mol) |
| --- | --- | --- | --- |
| vinyl | C=Cc1cc([N+](=O)[O-])[nH]n1 | C=Cc1cc([N+](=O)[O-])[nH][nH+]1 | 202.0 |
| isopropyl | CC(C)c1cc([N+](=O)[O-])[nH]n1 | CC(C)c1cc([N+](=O)[O-])[nH][nH+]1 | 205.1 |
| H | O=[N+]([O-])c1ccn[nH]1 | O=[N+]([O-])c1cc[nH+][nH]1 | 197.3 |
| 4-cyanophenyl | N#Cc1ccc(-c2cc([N+](=O)[O-])[nH]n2)cc1 | N#Cc1ccc(-c2cc([N+](=O)[O-])[nH][nH+]2)cc1 | 197.3 |
| methylthio | CSc1cc([N+](=O)[O-])[nH]n1 | CSc1cc([N+](=O)[O-])[nH][nH+]1 | 202.7 |